Calculated conformers (gas phase, atoms numbered as in the SMILES, hydrogens last, ±0.1 kcal/mol)

C#CN(C(=O)c1cc[nH]c1)[C@@]12NC[C@@H]3CCNCC[C@H]3[C@@H]1NCS2

| conformer | shape | ΔE (kcal/mol) |
| --- | --- | --- |
| 1 | C2-N3-C4-O5 -157°; N3-C4-C6-C7 22°; C2-N3-C11-N12 -140°; hydrogen bond N12-H···O5 2.23 Å | 0.00 |
| 2 | C2-N3-C4-O5 -157°; N3-C4-C6-C7 -168°; C2-N3-C11-N12 -140°; hydrogen bond N12-H···O5 2.21 Å | 0.11 |
| 3 | C2-N3-C4-O5 156°; N3-C4-C6-C7 -23°; C2-N3-C11-N12 37°; hydrogen bond N22-H···O5 2.11 Å | 1.18 |

C#CN(C(=O)c1cc[nH]c1)[C@@]12NC[C@@H]3CCNCC[C@H]3[C@H]1NCS2

| conformer | shape | ΔE (kcal/mol) |
| --- | --- | --- |
| 1 | C2-N3-C4-O5 161°; N3-C4-C6-C7 -27°; C2-N3-C11-N12 15°; hydrogen bond N22-H···O5 1.97 Å | 0.00 |
| 2 | C2-N3-C4-O5 154°; N3-C4-C6-C7 -24°; C2-N3-C11-N12 28°; hydrogen bond N22-H···O5 1.90 Å | 0.87 |

CC(C)(C)N1C[C@@H]2ONC[C@@H]21

| conformer | shape | ΔE (kcal/mol) |
| --- | --- | --- |
| 1 | C1-C2-N5-C6 -57° | 0.00 |
| 2 | C1-C2-N5-C6 -56° | 4.54 |

CC(=O)OCN(C)C(=O)CC(F)(F)F

| conformer | shape | ΔE (kcal/mol) |
| --- | --- | --- |
| 1 | C1-C2-O4-C5 180°; C2-O4-C5-N6 -82°; O4-C5-N6-C7 95°; C5-N6-C8-O9 -1°; N6-C8-C10-C11 95° | 0.00 |
| 2 | C1-C2-O4-C5 -179°; C2-O4-C5-N6 174°; O4-C5-N6-C7 -80°; C5-N6-C8-O9 -166°; N6-C8-C10-C11 86° | 0.06 |
| 3 | C1-C2-O4-C5 -176°; C2-O4-C5-N6 167°; O4-C5-N6-C7 68°; C5-N6-C8-O9 165°; N6-C8-C10-C11 95° | 0.38 |
| 4 | C1-C2-O4-C5 179°; C2-O4-C5-N6 -178°; O4-C5-N6-C7 80°; C5-N6-C8-O9 166°; N6-C8-C10-C11 -180° | 0.50 |
| 5 | C1-C2-O4-C5 179°; C2-O4-C5-N6 -179°; O4-C5-N6-C7 80°; C5-N6-C8-O9 167°; N6-C8-C10-C11 179° | 0.52 |

CP(C)(=O)c1cccc(-c2ccc(F)cc2)c1

| conformer | shape | ΔE (kcal/mol) |
| --- | --- | --- |
| 1 | C1-P2-C5-C6 55°; C8-C9-C10-C11 37° | 0.00 |
| 2 | C1-P2-C5-C6 124°; C8-C9-C10-C11 141° | 0.19 |

N/C(O)=C/C(=O)CC(F)(F)F

| conformer | shape | ΔE (kcal/mol) |
| --- | --- | --- |
| 1 | H12-N1-C2-O3 -10°; N1-C2-O3-H14 -179°; C2-C4-C5-O6 -1°; C4-C5-C7-C8 -69°; C5-C7-C8-F9 68°; hydrogen bond O3-H···O6 1.53 Å | 0.00 |
| 2 | H12-N1-C2-O3 8°; N1-C2-O3-H14 179°; C2-C4-C5-O6 1°; C4-C5-C7-C8 79°; C5-C7-C8-F9 -66°; hydrogen bond O3-H···O6 1.52 Å | 0.03 |